Reaction enthalpies from bond strengths (computed, isolated molecules, 298.15 K, bond dissociation enthalpies in kJ/mol, ±3 kJ/mol)

C(#CN1COCC2CCCCCC21)c1ccsc1 + hydrogen chloride (Cl) → Clc1sccc1C#CN1COCC2CCCCCC21 + hydrogen ([H][H])
Broken: C-H in C(#CN1COCC2CCCCCC21)c1ccsc1 496.5, Cl-H in hydrogen chloride (Cl) 431.1
Formed: C-Cl in Clc1sccc1C#CN1COCC2CCCCCC21 410.6, H-H in hydrogen ([H][H]) 435.4
ΔH = 927.6 - 846.0 = 81.6 kJ/mol